## Isomers, computed (gas phase, 298.15 K, ±0.2 kcal/mol)

### C8H12FNO

{"isomer": "NC(=O)[C@H]1C=CCC[C@@H]1CF", "delta_h_relative_to_the_lowest_isomer_listed_kcal_per_mol": 0.0}
{"isomer": "NC(=O)[C@H]1C=CCC[C@H]1CF", "delta_h_relative_to_the_lowest_isomer_listed_kcal_per_mol": 0.3}

### C5H8O3

{"isomer": "C=C[C@H](O)[C@H](O)C=O", "delta_h_relative_to_the_lowest_isomer_listed_kcal_per_mol": 0.0}
{"isomer": "C=C[C@H](O)[C@@H](O)C=O", "delta_h_relative_to_the_lowest_isomer_listed_kcal_per_mol": 0.9}

### C7H12FNO

{"isomer": "CC(C)(C)CC(=O)/N=C/F", "delta_h_relative_to_the_lowest_isomer_listed_kcal_per_mol": 0.0}
{"isomer": "CC(C)(C)CC(=O)/N=C\\F", "delta_h_relative_to_the_lowest_isomer_listed_kcal_per_mol": 0.3}

### C14H11F2N

{"isomer": "FC(F)c1cccc(/C=C/c2ccncc2)c1", "delta_h_relative_to_the_lowest_isomer_listed_kcal_per_mol": 0.0}
{"isomer": "FC(F)c1cccc(/C=C\\c2ccncc2)c1", "delta_h_relative_to_the_lowest_isomer_listed_kcal_per_mol": 3.0}